Reaction energies, computed (isolated molecules, 298.15 K, ±0.6 kcal/mol)

{"reaction": "OB(O)c1cnn[nH]1 + ClCl -> OB(O)c1[nH]nnc1Cl + Cl", "type": "chlorination of the aromatic ring", "heat_of_reaction_kcal_per_mol": -26.0, "delta_g_kcal_per_mol": -25.4}
{"reaction": "OB(O)c1cnn[nH]1 + O[N+](=O)[O-] -> O=[N+]([O-])c1nn[nH]c1B(O)O + O", "type": "nitration of the aromatic ring with nitric acid", "heat_of_reaction_kcal_per_mol": -31.4, "delta_g_kcal_per_mol": -29.3}
{"reaction": "NC(=O)CC=C[N+](=O)[O-] + C -> C=C[N+](=O)[O-] + CCC(N)=O", "type": "exchange of groups with methane", "heat_of_reaction_kcal_per_mol": 4.5, "delta_g_kcal_per_mol": 1.2}
{"reaction": "NC(=O)CC=C[N+](=O)[O-] + 3 [H][H] -> NC=CCC(N)=O + 2 O", "type": "reduction of the nitro group with hydrogen", "heat_of_reaction_kcal_per_mol": -112.2, "delta_g_kcal_per_mol": -108.9}
{"reaction": "NC(=O)CC=C[N+](=O)[O-] + Cl -> NC(=O)CCC(Cl)[N+](=O)[O-]", "type": "addition of hydrogen chloride to the C=C bond", "heat_of_reaction_kcal_per_mol": -13.8, "delta_g_kcal_per_mol": -3.3}
{"reaction": "NC(=O)CC=C[N+](=O)[O-] + C=CC=C -> NC(=O)CC1CC=CCC1[N+](=O)[O-]", "type": "Diels-Alder reaction with 1,3-butadiene", "heat_of_reaction_kcal_per_mol": -44.1, "delta_g_kcal_per_mol": -29.3}
{"reaction": "NC(=O)CC=C[N+](=O)[O-] + [H][H] -> NC(=O)CCC[N+](=O)[O-]", "type": "hydrogenation of the C=C bond", "heat_of_reaction_kcal_per_mol": -32.5, "delta_g_kcal_per_mol": -23.9}
{"reaction": "NC(=O)CC=C[N+](=O)[O-] + Br -> NC(=O)CC(Br)C[N+](=O)[O-]", "type": "addition of hydrogen bromide to the C=C bond", "heat_of_reaction_kcal_per_mol": -17.7, "delta_g_kcal_per_mol": -7.2}
{"reaction": "NC(=O)CC=C[N+](=O)[O-] + Br -> NC(=O)CCC(Br)[N+](=O)[O-]", "type": "addition of hydrogen bromide to the C=C bond", "heat_of_reaction_kcal_per_mol": -15.2, "delta_g_kcal_per_mol": -4.8}
{"reaction": "NC(=O)CC=C[N+](=O)[O-] + O -> NC(=O)CC(O)C[N+](=O)[O-]", "type": "addition of water to the C=C bond", "heat_of_reaction_kcal_per_mol": -15.8, "delta_g_kcal_per_mol": -4.2}
{"reaction": "CP(C)C1C=C1 + ClCl -> CP(CCl)C1C=C1 + Cl", "type": "chlorination of a saturated carbon", "heat_of_reaction_kcal_per_mol": -27.2, "delta_g_kcal_per_mol": -26.5}
{"reaction": "CP(C)C1C=C1 + BrBr -> CP(C)C1C(Br)C1Br", "type": "addition of bromine to the C=C bond", "heat_of_reaction_kcal_per_mol": -50.5, "delta_g_kcal_per_mol": -38.8}
{"reaction": "CP(C)C1C=C1 + Cl -> CP(C)C1CC1Cl", "type": "addition of hydrogen chloride to the C=C bond", "heat_of_reaction_kcal_per_mol": -40.0, "delta_g_kcal_per_mol": -29.0}
{"reaction": "CP(C)C1C=C1 + [H][H] -> CP(C)C1CC1", "type": "hydrogenation of the C=C bond", "heat_of_reaction_kcal_per_mol": -56.0, "delta_g_kcal_per_mol": -46.8}
{"reaction": "CP(C)C1C=C1 + Br -> CP(C)C1CC1Br", "type": "addition of hydrogen bromide to the C=C bond", "heat_of_reaction_kcal_per_mol": -41.8, "delta_g_kcal_per_mol": -30.7}
{"reaction": "CP(C)C1C=C1 + ClCl -> CP(C)C1(Cl)C=C1 + Cl", "type": "chlorination of a saturated carbon", "heat_of_reaction_kcal_per_mol": -34.8, "delta_g_kcal_per_mol": -33.9}
{"reaction": "CP(C)C1C=C1 + O -> CP(C)C1CC1O", "type": "addition of water to the C=C bond", "heat_of_reaction_kcal_per_mol": -35.2, "delta_g_kcal_per_mol": -23.7}
{"reaction": "CC(Br)CCN + Cl -> CC(Cl)CCN + Br", "type": "exchange of bromine for chlorine", "heat_of_reaction_kcal_per_mol": 1.9, "delta_g_kcal_per_mol": 1.8}
{"reaction": "CC(Br)CCN + N -> CC(N)CCN + Br", "type": "exchange of bromine for amino", "heat_of_reaction_kcal_per_mol": 5.9, "delta_g_kcal_per_mol": 6.8}
{"reaction": "CC(Br)CCN + ClCl -> CC(Cl)(Br)CCN + Cl", "type": "chlorination of a saturated carbon", "heat_of_reaction_kcal_per_mol": -27.0, "delta_g_kcal_per_mol": -26.3}
{"reaction": "CC(Br)CCN + ClCl -> NCCC(Br)CCl + Cl", "type": "chlorination of a saturated carbon", "heat_of_reaction_kcal_per_mol": -28.0, "delta_g_kcal_per_mol": -27.4}
{"reaction": "CC(Br)CCN + C -> CC + NCCCBr", "type": "exchange of groups with methane", "heat_of_reaction_kcal_per_mol": 5.5, "delta_g_kcal_per_mol": 4.5}
{"reaction": "CC(Br)CCN -> C=CCCN + Br", "type": "loss of hydrogen bromide", "heat_of_reaction_kcal_per_mol": 19.9, "delta_g_kcal_per_mol": 9.2}
{"reaction": "CC(Br)CCN -> CC=CCN + Br", "type": "loss of hydrogen bromide", "heat_of_reaction_kcal_per_mol": 18.3, "delta_g_kcal_per_mol": 7.3}
{"reaction": "[O-][N+]#CCF + C -> C#[N+][O-] + CCF", "type": "exchange of groups with methane", "heat_of_reaction_kcal_per_mol": -0.1, "delta_g_kcal_per_mol": -1.3}
{"reaction": "[O-][N+]#CCF + C -> CC#[N+][O-] + CF", "type": "exchange of groups with methane", "heat_of_reaction_kcal_per_mol": -1.1, "delta_g_kcal_per_mol": -1.1}
{"reaction": "[O-][N+]#CCF + ClCl -> [O-][N+]#CC(F)Cl + Cl", "type": "chlorination of a saturated carbon", "heat_of_reaction_kcal_per_mol": -26.0, "delta_g_kcal_per_mol": -25.0}
{"reaction": "O=CC1CN1CO + ClCl -> O=CC1CN1C(O)Cl + Cl", "type": "chlorination of a saturated carbon", "heat_of_reaction_kcal_per_mol": -33.4, "delta_g_kcal_per_mol": -32.7}
{"reaction": "O=CC1CN1CO + [H][H] -> OCC1CN1CO", "type": "hydrogenation of the C=O bond", "heat_of_reaction_kcal_per_mol": -18.8, "delta_g_kcal_per_mol": -9.7}
{"reaction": "O=CC1CN1CO + ClCl -> O=CC1C(Cl)N1CO + Cl", "type": "chlorination of a saturated carbon", "heat_of_reaction_kcal_per_mol": -28.4, "delta_g_kcal_per_mol": -27.1}
{"reaction": "O=CC1CN1CO + C -> C=O + CC1CN1CO", "type": "exchange of groups with methane", "heat_of_reaction_kcal_per_mol": 9.7, "delta_g_kcal_per_mol": 8.6}
{"reaction": "O=CC1CN1CO + O -> OCN1CC1C(O)O", "type": "hydration of the carbonyl group", "heat_of_reaction_kcal_per_mol": -9.3, "delta_g_kcal_per_mol": 2.5}
{"reaction": "O=CC1CN1CO + OO -> O=C(O)C1CN1CO + O", "type": "oxidation of the C(=O)-H group with hydrogen peroxide", "heat_of_reaction_kcal_per_mol": -87.2, "delta_g_kcal_per_mol": -85.4}
{"reaction": "O=CC1CN1CO -> O=CC1CN1C=O + [H][H]", "type": "loss of hydrogen from the alcohol", "heat_of_reaction_kcal_per_mol": 11.7, "delta_g_kcal_per_mol": 3.0}
{"reaction": "N#CC[SiH2][N+](=O)[O-] + C -> CC#N + C[SiH2][N+](=O)[O-]", "type": "exchange of groups with methane", "heat_of_reaction_kcal_per_mol": -2.5, "delta_g_kcal_per_mol": -3.6}
{"reaction": "N#CC[SiH2][N+](=O)[O-] + O -> NC(=O)C[SiH2][N+](=O)[O-]", "type": "addition of water to the C≡N bond", "heat_of_reaction_kcal_per_mol": -22.0, "delta_g_kcal_per_mol": -10.5}
{"reaction": "N#CC[SiH2][N+](=O)[O-] + ClCl -> N#CC(Cl)[SiH2][N+](=O)[O-] + Cl", "type": "chlorination of a saturated carbon", "heat_of_reaction_kcal_per_mol": -19.2, "delta_g_kcal_per_mol": -18.7}
{"reaction": "N#CC[SiH2][N+](=O)[O-] + C -> C#N + CC[SiH2][N+](=O)[O-]", "type": "exchange of groups with methane", "heat_of_reaction_kcal_per_mol": 8.2, "delta_g_kcal_per_mol": 8.1}
{"reaction": "CC(=O)ON=CC#N + C -> C#N + CC=NOC(C)=O", "type": "exchange of groups with methane", "heat_of_reaction_kcal_per_mol": 0.5, "delta_g_kcal_per_mol": 0.5}
{"reaction": "CC(=O)ON=CC#N + O -> CC(=O)ON=CC(N)=O", "type": "addition of water to the C≡N bond", "heat_of_reaction_kcal_per_mol": -24.2, "delta_g_kcal_per_mol": -13.2}
{"reaction": "CC(=O)ON=CC#N + [H][H] -> CC(=O)ONCC#N", "type": "hydrogenation of the C=N bond", "heat_of_reaction_kcal_per_mol": -23.5, "delta_g_kcal_per_mol": -14.7}
{"reaction": "CC(=O)ON=CC#N + ClCl -> N#CC=NOC(=O)CCl + Cl", "type": "chlorination of a saturated carbon", "heat_of_reaction_kcal_per_mol": -21.7, "delta_g_kcal_per_mol": -20.9}
{"reaction": "NCC1CCCC(F)C1 + C -> CC1CCCC(F)C1 + CN", "type": "exchange of groups with methane", "heat_of_reaction_kcal_per_mol": 4.2, "delta_g_kcal_per_mol": 2.3}
{"reaction": "NCC1CCCC(F)C1 + ClCl -> NCC1CC(F)CCC1Cl + Cl", "type": "chlorination of a saturated carbon", "heat_of_reaction_kcal_per_mol": -32.5, "delta_g_kcal_per_mol": -31.6}
{"reaction": "NCC1CCCC(F)C1 + ClCl -> NC(Cl)C1CCCC(F)C1 + Cl", "type": "chlorination of a saturated carbon", "heat_of_reaction_kcal_per_mol": -35.8, "delta_g_kcal_per_mol": -35.0}
{"reaction": "Nc1ccsc1CCO + C -> CCc1sccc1N + CO", "type": "exchange of groups with methane", "heat_of_reaction_kcal_per_mol": 8.3, "delta_g_kcal_per_mol": 5.6}
{"reaction": "Nc1ccsc1CCO + ClCl -> Nc1cc(Cl)sc1CCO + Cl", "type": "chlorination of the aromatic ring", "heat_of_reaction_kcal_per_mol": -25.5, "delta_g_kcal_per_mol": -25.0}
{"reaction": "Nc1ccsc1CCO -> Nc1ccsc1CC=O + [H][H]", "type": "loss of hydrogen from the alcohol", "heat_of_reaction_kcal_per_mol": 17.7, "delta_g_kcal_per_mol": 9.1}
{"reaction": "Nc1ccsc1CCO + O[N+](=O)[O-] -> Nc1c([N+](=O)[O-])csc1CCO + O", "type": "nitration of the aromatic ring with nitric acid", "heat_of_reaction_kcal_per_mol": -31.4, "delta_g_kcal_per_mol": -29.7}
{"reaction": "Nc1ccsc1CCO + ClCl -> Nc1c(Cl)csc1CCO + Cl", "type": "chlorination of the aromatic ring", "heat_of_reaction_kcal_per_mol": -29.4, "delta_g_kcal_per_mol": -28.9}
{"reaction": "Nc1ccsc1CCO + C -> CCO + Cc1sccc1N", "type": "exchange of groups with methane", "heat_of_reaction_kcal_per_mol": 5.2, "delta_g_kcal_per_mol": 1.9}
{"reaction": "Nc1ccsc1CCO + O[N+](=O)[O-] -> Nc1cc([N+](=O)[O-])sc1CCO + O", "type": "nitration of the aromatic ring with nitric acid", "heat_of_reaction_kcal_per_mol": -27.9, "delta_g_kcal_per_mol": -26.4}
{"reaction": "Nc1ccsc1CCO -> C=Cc1sccc1N + O", "type": "loss of water", "heat_of_reaction_kcal_per_mol": 7.5, "delta_g_kcal_per_mol": -4.0}
{"reaction": "COC(=S)CCC#N + O -> COC(=S)CCC(N)=O", "type": "addition of water to the C≡N bond", "heat_of_reaction_kcal_per_mol": -19.3, "delta_g_kcal_per_mol": -7.8}
{"reaction": "COC(=S)CCC#N + ClCl -> COC(=S)C(Cl)CC#N + Cl", "type": "chlorination of a saturated carbon", "heat_of_reaction_kcal_per_mol": -25.7, "delta_g_kcal_per_mol": -25.1}
{"reaction": "COC(=S)CCC#N + C -> CCC#N + COC(C)=S", "type": "exchange of groups with methane", "heat_of_reaction_kcal_per_mol": 1.5, "delta_g_kcal_per_mol": -1.1}
{"reaction": "COC(=S)CCC#N + C -> CCCC#N + COC=S", "type": "exchange of groups with methane", "heat_of_reaction_kcal_per_mol": 7.3, "delta_g_kcal_per_mol": 5.1}
{"reaction": "COC(=S)CCC#N + ClCl -> N#CCCC(=S)OCCl + Cl", "type": "chlorination of a saturated carbon", "heat_of_reaction_kcal_per_mol": -27.1, "delta_g_kcal_per_mol": -26.5}